Reaction enthalpies from bond strengths (computed, gas phase, 298.15 K, bond dissociation enthalpies in kJ/mol, machine-learned potential, ±2 kJ/mol):

CC(O)C(O)C(=O)O + hydrogen peroxide, OO → CC(O)C(O)O + O=C(O)O: ΔH -304.6 kJ/mol
  broken: C-C in CC(O)C(O)C(=O)O 378.8, O-O in hydrogen peroxide, OO 209.5
  formed: C-O in CC(O)C(O)O 427.7, C-O in O=C(O)O 465.2